Relaxed molecules: calculated positions (Å); atoms in the order of the SMILES, hydrogens last

**CC(=O)OC1=C[C@@H](c2ccc(Cl)cc2)C1**

26
CC(=O)OC1=C[C@@H](c2ccc(Cl)cc2)C1
C 4.626 1.907 -0.354
C 3.377 1.200 -0.780
O 3.293 0.340 -1.610
O 2.305 1.683 -0.084
C 1.066 1.183 -0.370
C 0.516 0.312 -1.224
C -0.882 0.592 -0.693
C -1.636 -0.546 -0.067
C -0.968 -1.571 0.601
C -1.667 -2.602 1.216
C -3.055 -2.607 1.159
Cl -3.935 -3.891 1.918
C -3.746 -1.602 0.497
C -3.029 -0.579 -0.112
C -0.199 1.596 0.311
H 5.478 1.457 -0.850
H 4.551 2.959 -0.623
H 4.737 1.848 0.725
H 0.891 -0.340 -1.994
H -1.524 1.112 -1.407
H 0.114 -1.568 0.637
H -1.148 -3.398 1.730
H -4.825 -1.627 0.458
H -3.564 0.204 -0.633
H -0.291 1.298 1.355
H -0.488 2.640 0.193

**C#C[C@@H](CO)CC(C)C**

23
C#C[C@@H](CO)CC(C)C
C 2.353 -1.829 0.302
C 1.255 -1.456 -0.037
C -0.104 -1.079 -0.430
C -1.021 -2.296 -0.290
O -0.602 -3.390 -1.076
C -0.635 0.093 0.399
C 0.202 1.367 0.334
C 0.335 1.890 -1.091
C -0.414 2.430 1.235
H 3.326 -2.133 0.595
H -0.086 -0.806 -1.487
H -1.092 -2.572 0.767
H -2.017 -2.031 -0.641
H 0.294 -3.611 -0.807
H -0.715 -0.228 1.441
H -1.651 0.316 0.054
H 1.201 1.131 0.709
H -0.651 2.063 -1.530
H 0.875 1.194 -1.733
H 0.876 2.836 -1.104
H 0.183 3.341 1.233
H -0.492 2.079 2.265
H -1.418 2.687 0.892

**CN(/C=C\c1ccc(N)cc1)CC(=O)O**

29
CN(/C=C\c1ccc(N)cc1)CC(=O)O
C 3.562 -0.304 -0.510
N 2.138 -0.158 -0.246
C 1.848 0.589 0.908
C 0.648 1.059 1.290
C -0.636 1.023 0.585
C -0.744 0.963 -0.810
C -1.980 0.983 -1.440
C -3.159 1.065 -0.697
N -4.406 1.015 -1.327
C -3.064 1.138 0.693
C -1.825 1.125 1.315
C 1.392 -1.380 -0.407
C 1.692 -2.435 0.639
O 2.444 -2.320 1.570
O 0.994 -3.562 0.393
H 4.018 0.683 -0.555
H 3.697 -0.781 -1.479
H 4.073 -0.898 0.254
H 2.701 0.788 1.548
H 0.631 1.542 2.260
H 0.157 0.918 -1.407
H -2.033 0.939 -2.520
H -4.398 1.347 -2.277
H -5.148 1.443 -0.800
H -3.966 1.206 1.289
H -1.775 1.194 2.394
H 0.319 -1.186 -0.371
H 1.597 -1.813 -1.387
H 1.221 -4.183 1.096

**OCCO[SiH2]C1CCC1**

23
OCCO[SiH2]C1CCC1
O -1.033 3.089 0.881
C -1.452 2.223 1.915
C -0.391 1.197 2.232
O -0.142 0.461 1.041
Si 0.954 -0.765 0.993
C 0.929 -1.408 -0.741
C -0.438 -1.789 -1.385
C 0.079 -1.210 -2.719
C 1.128 -0.410 -1.920
H -0.725 2.523 0.167
H -2.377 1.709 1.642
H -1.644 2.840 2.791
H -0.737 0.533 3.029
H 0.524 1.698 2.557
H 0.566 -1.803 1.977
H 2.289 -0.250 1.376
H 1.628 -2.242 -0.848
H -1.245 -1.181 -0.977
H -0.731 -2.837 -1.359
H 0.557 -1.985 -3.317
H -0.622 -0.658 -3.342
H 2.128 -0.316 -2.335
H 0.754 0.581 -1.662

**CC#C/C=C/B(O)O**

15
CC#C/C=C/B(O)O
C -3.400 -1.750 -0.503
C -2.041 -1.236 -0.371
C -0.918 -0.802 -0.262
C 0.415 -0.314 -0.145
C 0.741 0.908 0.315
B 2.215 1.379 0.420
O 2.448 2.630 0.921
O 3.202 0.524 0.010
H -3.655 -1.892 -1.552
H -4.119 -1.062 -0.067
H -3.496 -2.711 0.000
H 1.206 -0.989 -0.452
H -0.060 1.572 0.619
H 3.370 2.886 0.972
H 4.095 0.859 0.097

**CC(=O)[C@@H]1N[C@H]1C1CCC1**

23
CC(=O)[C@@H]1N[C@H]1C1CCC1
C 0.536 0.703 3.547
C -0.387 1.062 2.417
O -1.494 1.528 2.599
C 0.114 0.811 1.037
N -0.610 1.450 -0.065
C -0.783 0.019 0.143
C -0.217 -0.891 -0.903
C -0.881 -0.889 -2.302
C 0.527 -1.049 -2.915
C 1.113 -0.513 -1.591
H 0.021 0.805 4.497
H 0.905 -0.315 3.422
H 1.403 1.366 3.526
H 1.184 0.720 0.904
H -1.398 1.935 0.357
H -1.721 -0.287 0.595
H -0.166 -1.910 -0.512
H -1.290 0.098 -2.515
H -1.628 -1.651 -2.516
H 0.777 -2.098 -3.063
H 0.748 -0.498 -3.826
H 2.028 -0.964 -1.213
H 1.220 0.571 -1.623

**NC(=O)[C@@H](CO)c1ccccc1**

23
NC(=O)[C@@H](CO)c1ccccc1
N -1.639 -0.842 1.803
C -1.335 -1.500 0.659
O -2.107 -2.294 0.143
C 0.056 -1.221 0.094
C 0.205 -1.875 -1.282
O 0.090 -3.277 -1.224
C 0.364 0.254 0.034
C -0.472 1.118 -0.677
C -0.179 2.473 -0.764
C 0.952 2.986 -0.135
C 1.788 2.135 0.578
C 1.494 0.776 0.661
H -2.562 -0.956 2.180
H -1.079 -0.068 2.109
H 0.764 -1.707 0.769
H -0.532 -1.444 -1.967
H 1.198 -1.650 -1.669
H -0.807 -3.445 -0.913
H -1.360 0.730 -1.160
H -0.834 3.130 -1.320
H 1.178 4.040 -0.201
H 2.668 2.526 1.069
H 2.149 0.115 1.212

**C[C@@H](CC(C)(C)C)OC(=O)CC=O**

31
C[C@@H](CC(C)(C)C)OC(=O)CC=O
C 2.206 1.518 -0.370
C 1.023 0.647 -0.005
C -0.193 1.446 0.426
C -1.231 0.713 1.290
C -1.690 -0.594 0.646
C -0.650 0.414 2.672
C -2.435 1.638 1.453
O 0.634 -0.099 -1.191
C 1.163 -1.315 -1.340
O 1.937 -1.832 -0.572
C 0.636 -1.979 -2.586
C 1.560 -3.059 -3.092
O 1.780 -3.229 -4.265
H 1.923 2.238 -1.138
H 3.029 0.910 -0.741
H 2.549 2.064 0.508
H 1.319 -0.077 0.752
H -0.672 1.833 -0.477
H 0.158 2.315 0.990
H -2.066 -0.428 -0.364
H -0.879 -1.322 0.595
H -2.491 -1.038 1.240
H -0.344 1.335 3.172
H 0.216 -0.246 2.615
H -1.396 -0.076 3.298
H -3.187 1.184 2.100
H -2.137 2.589 1.898
H -2.900 1.847 0.488
H -0.313 -2.451 -2.313
H 0.432 -1.255 -3.370
H 2.021 -3.695 -2.322